**Computed bond dissociation enthalpies (gas phase, 298.15 K, some bonds left out, ±0.5 kcal/mol)**

O=[N+]([O-])OCCc1ccccc1:

bond: radicals formed | bond dissociation enthalpy (kcal/mol)
C-H: O=[N+]([O-])OCCc1cc[c]cc1 + [H] | 113.1
C-H: O=[N+]([O-])OCCc1c[c]ccc1 + [H] | 112.8
C-H: O=[N+]([O-])OCCc1[c]cccc1 + [H] | 112.7
C-C: [CH2]CO[N+](=O)[O-] + [c]1ccccc1 | 103.7
C-H: O=[N+]([O-])OC[CH]c1ccccc1 + [H] | 89.0
C-O: [O][N+](=O)[O-] + [CH2]Cc1ccccc1 | 83.9
C-C: [CH2]O[N+](=O)[O-] + [CH2]c1ccccc1 | 78.4
N-O: O=[N+][O-] + [O]CCc1ccccc1 | 41.6

O=[N+]([O-])OCCl:

C-Cl: [CH2]O[N+](=O)[O-] + [Cl] | 82.1
C-O: [O][N+](=O)[O-] + [CH2]Cl | 78.8
N-O: O=[N+][O-] + [O]CCl | 36.9

O=[N+]([O-])OCO:

O-H: [O]CO[N+](=O)[O-] + [H] | 107.5
C-O: [CH2]O[N+](=O)[O-] + [OH] | 100.4
C-O: [O][N+](=O)[O-] + [CH2]O | 85.7
N-O: O=[N+][O-] + [O]CO | 39.6

O=[N+]([O-])OCOC(F)(F)F:

C-F: O=[N+]([O-])OCO[C](F)F + [F] | 127.6
C-O: [O]CO[N+](=O)[O-] + F[C](F)F | 100.5
C-O: [CH2]O[N+](=O)[O-] + [O]C(F)(F)F | 98.3
C-O: [O][N+](=O)[O-] + [CH2]OC(F)(F)F | 83.0
N-O: O=[N+][O-] + [O]COC(F)(F)F | 37.0

O=[N+]([O-])OCOc1ccccc1:

C-H: O=[N+]([O-])OCOc1cc[c]cc1 + [H] | 113.7
C-H: O=[N+]([O-])OCOc1[c]cccc1 + [H] | 113.0
C-H: O=[N+]([O-])OCOc1c[c]ccc1 + [H] | 112.8
C-O: [O]CO[N+](=O)[O-] + [c]1ccccc1 | 100.3
C-O: [O][N+](=O)[O-] + [CH2]Oc1ccccc1 | 83.2
C-O: [CH2]O[N+](=O)[O-] + [O]c1ccccc1 | 69.5
N-O: O=[N+][O-] + [O]COc1ccccc1 | 38.4

O=[N+]([O-])OCc1ccc(C(F)(F)F)cc1:

C-F: O=[N+]([O-])OCc1ccc([C](F)F)cc1 + [F] | 118.5
C-H: O=[N+]([O-])OCc1c[c]c(C(F)(F)F)cc1 + [H] | 114.4
C-H: O=[N+]([O-])OCc1[c]cc(C(F)(F)F)cc1 + [H] | 113.8
C-C: O=[N+]([O-])OCc1cc[c]cc1 + F[C](F)F | 110.1
C-C: [CH2]O[N+](=O)[O-] + FC(F)(F)c1cc[c]cc1 | 102.2
C-O: [O][N+](=O)[O-] + [CH2]c1ccc(C(F)(F)F)cc1 | 69.3
N-O: O=[N+][O-] + [O]Cc1ccc(C(F)(F)F)cc1 | 40.8